Bonds broken and formed, calculated (isolated molecules, 298.15 K, bond dissociation enthalpies in kJ/mol, ±2 kJ/mol)

CC(=O)OCNC(=O)C(N)O + hydrogen chloride (Cl) → CC(=O)OCCl + NC(=O)C(N)O
Broken: C-N in CC(=O)OCNC(=O)C(N)O 429, Cl-H in hydrogen chloride (Cl) 431
Formed: C-Cl in CC(=O)OCCl 338, N-H in NC(=O)C(N)O 485
ΔH = 860 - 823 = 37 kJ/mol